# Isomers of C11H13NSi (computed, isolated molecules, 298.15 K, from a machine-learned potential, ±0.2 kcal/mol)

isomer: ΔH relative to the lowest isomer listed (kcal/mol)
- [SiH3][C@@H]1C=C[C@@H](c2ccncc2)C=C1: 0.1
- [SiH3][C@@H]1C=C[C@H](c2ccncc2)C=C1: 0.0